Geometry and vibrations (computed, isolated molecules, Å, at the energy minimum):

Cc1cn(C(C)C)nn1, C6H11N3:

20
C6H11N3
C -1.018 2.724 1.838
C -0.684 1.342 1.399
C -0.200 0.886 0.197
N -0.084 -0.451 0.359
C 0.395 -1.461 -0.577
C -0.499 -1.513 -1.806
C 1.851 -1.206 -0.930
N -0.470 -0.811 1.589
N -0.835 0.270 2.223
H -0.419 3.007 2.702
H -2.066 2.793 2.124
H -0.830 3.439 1.040
H 0.058 1.388 -0.717
H 0.308 -2.391 -0.018
H -1.535 -1.687 -1.524
H -0.176 -2.319 -2.463
H -0.442 -0.579 -2.365
H 2.461 -1.154 -0.031
H 2.227 -2.008 -1.563
H 1.956 -0.268 -1.476

Frequencies (harmonic, cm-1): 25, 68, 98, 180, 228, 263, 264, 313, 359, 438, 494, 609, 670, 708, 728, 785, 912, 940, 963, 1001, 1039, 1060, 1070, 1105, 1143, 1168, 1207, 1268, 1272, 1355, 1366, 1397, 1411, 1425, 1429, 1481, 1489, 1493, 1496, 1508, 1514, 1520, 1607, 3042, 3044, 3052, 3094, 3118, 3122, 3128, 3135, 3135, 3138, 3277
Zero-point energy: 107.4 kcal/mol
Entropy at 298.15 K (vibrations below 60 cm^-1 counted as 60): 400.2 J/(mol K)
Rotational constants (GHz): 3.664, 1.008, 0.958

CSC1=CCC[C@H]1c1ccc([N+](=O)[O-])cc1, C12H13NO2S:

29
C12H13NO2S
C -0.167 3.289 0.745
S -0.921 2.764 -0.806
C -1.681 1.263 -0.333
C -2.739 0.726 -0.954
C -3.025 -0.668 -0.468
C -2.201 -0.752 0.828
C -1.088 0.319 0.694
C 0.242 -0.255 0.264
C 0.494 -0.587 -1.069
C 1.699 -1.163 -1.443
C 2.655 -1.395 -0.466
N 3.934 -2.002 -0.853
O 4.765 -2.181 0.026
O 4.090 -2.294 -2.029
C 2.446 -1.069 0.864
C 1.231 -0.499 1.218
H 0.297 4.251 0.541
H 0.602 2.589 1.064
H -0.916 3.414 1.523
H -3.293 1.212 -1.745
H -2.702 -1.408 -1.204
H -4.086 -0.843 -0.289
H -2.835 -0.488 1.673
H -1.790 -1.743 1.012
H -0.936 0.820 1.651
H -0.255 -0.378 -1.820
H 1.910 -1.424 -2.468
H 3.221 -1.260 1.590
H 1.048 -0.238 2.253

Frequencies (harmonic, cm-1): 21, 36, 53, 64, 84, 110, 153, 184, 208, 215, 251, 297, 313, 380, 399, 418, 448, 519, 529, 557, 638, 643, 704, 717, 738, 768, 788, 825, 852, 861, 871, 874, 892, 935, 971, 975, 985, 997, 999, 1034, 1045, 1050, 1097, 1122, 1134, 1165, 1198, 1218, 1236, 1266, 1279, 1310, 1329, 1341, 1353, 1358, 1364, 1387, 1450, 1479, 1488, 1492, 1506, 1532, 1583, 1643, 1647, 1655, 3026, 3047, 3054, 3066, 3084, 3119, 3139, 3149, 3178, 3189, 3199, 3232, 3232
Zero-point energy: 144.0 kcal/mol
Entropy at 298.15 K (vibrations below 60 cm^-1 counted as 60): 517.1 J/(mol K)
Rotational constants (GHz): 0.899, 0.255, 0.237